## Calculated conformers (isolated molecules, atoms numbered as in the SMILES, hydrogens last, machine-learned potential, ±0.4 kJ/mol)

### COC[C@H](F)COC(C)=O

conformer	shape	ΔE (kJ/mol)
1	C1-O2-C3-C4 180°; O2-C3-C4-F5 -177°; C3-C4-C6-O7 54°; C4-C6-O7-C8 179°; C6-O7-C8-C9 179°	0.0
2	C1-O2-C3-C4 179°; O2-C3-C4-F5 -174°; C3-C4-C6-O7 -173°; C4-C6-O7-C8 -177°; C6-O7-C8-C9 179°	0.7
3	C1-O2-C3-C4 173°; O2-C3-C4-F5 59°; C3-C4-C6-O7 57°; C4-C6-O7-C8 -90°; C6-O7-C8-C9 173°	3.1
4	C1-O2-C3-C4 175°; O2-C3-C4-F5 -74°; C3-C4-C6-O7 51°; C4-C6-O7-C8 179°; C6-O7-C8-C9 -179°	3.2
5	C1-O2-C3-C4 -78°; O2-C3-C4-F5 74°; C3-C4-C6-O7 -64°; C4-C6-O7-C8 177°; C6-O7-C8-C9 -179°	4.1

### COC[C@H](F)N(C)C

conformer	shape	ΔE (kJ/mol)
1	C1-O2-C3-C4 177°; O2-C3-C4-F5 -73°; C3-C4-N6-C7 -174°	0.0
2	C1-O2-C3-C4 64°; O2-C3-C4-F5 169°; C3-C4-N6-C7 -178°	0.9
3	C1-O2-C3-C4 176°; O2-C3-C4-F5 179°; C3-C4-N6-C7 -176°	1.0
4	C1-O2-C3-C4 80°; O2-C3-C4-F5 -76°; C3-C4-N6-C7 -175°	1.2
5	C1-O2-C3-C4 -88°; O2-C3-C4-F5 -167°; C3-C4-N6-C7 63°	1.4

### COC[C@H](F)c1ccc([N+](=O)[O-])cc1

conformer	shape	ΔE (kJ/mol)
1	C1-O2-C3-C4 -177°; O2-C3-C4-F5 -171°; C3-C4-C6-C7 98°; C8-C9-N10-O11 -179°	0.0
2	C1-O2-C3-C4 174°; O2-C3-C4-F5 -69°; C3-C4-C6-C7 97°; C8-C9-N10-O11 180°	1.5
3	C1-O2-C3-C4 -178°; O2-C3-C4-F5 68°; C3-C4-C6-C7 -84°; C8-C9-N10-O11 -179°	2.7
4	C1-O2-C3-C4 82°; O2-C3-C4-F5 -70°; C3-C4-C6-C7 -82°; C8-C9-N10-O11 180°	3.0

### COC[C@H](O)F

conformer	shape	ΔE (kJ/mol)
1	C1-O2-C3-C4 86°; O2-C3-C4-O5 42°; C3-C4-O5-H13 -33°; hydrogen bond O5-H···O2 2.11 Å	0.0
2	C1-O2-C3-C4 -178°; O2-C3-C4-O5 46°; C3-C4-O5-H13 -40°; hydrogen bond O5-H···O2 2.11 Å	0.3
3	C1-O2-C3-C4 -175°; O2-C3-C4-O5 -172°; C3-C4-O5-H13 176°	8.2
4	C1-O2-C3-C4 177°; O2-C3-C4-O5 -50°; C3-C4-O5-H13 22°; hydrogen bond O5-H···O2 2.13 Å	11.5